Bond dissociation enthalpies, calculated (gas phase, 298.15 K, machine-learned potential, ±0.4 kcal/mol):

CC1CC(=O)N(C=O)C1:

bond	radicals formed	bond dissociation enthalpy (kcal/mol)
C-H	[CH2]C1CC(=O)N(C=O)C1 + [H]	102.0
C-N	CC1C[N]C(=O)C1 + [CH]=O	101.3
C-H	CC1CC(=O)N([C]=O)C1 + [H]	97.2
C-H	C[C]1CC(=O)N(C=O)C1 + [H]	96.3
C-H	CC1[CH]N(C=O)C(=O)C1 + [H]	95.1
C-H	CC1[CH]C(=O)N(C=O)C1 + [H]	94.8
C-C	[CH3] + O=CN1C[CH]CC1=O	88.4

O=S(=O)(NC1Cc2nc(O)ccc2CN1)c1ccccc1:

bond	radicals formed	bond dissociation enthalpy (kcal/mol)
C-H	O=S(=O)(NC1Cc2nc(O)[c]cc2CN1)c1ccccc1 + [H]	115.0
C-O	O=S(=O)(NC1Cc2n[c]ccc2CN1)c1ccccc1 + [OH]	114.7
C-H	O=S(=O)(NC1Cc2nc(O)ccc2CN1)c1[c]cccc1 + [H]	114.0
C-H	O=S(=O)(NC1Cc2nc(O)ccc2CN1)c1c[c]ccc1 + [H]	113.2
C-H	O=S(=O)(NC1Cc2nc(O)ccc2CN1)c1cc[c]cc1 + [H]	113.1
C-H	O=S(=O)(NC1Cc2nc(O)c[c]c2CN1)c1ccccc1 + [H]	112.6
N-H	O=S(=O)([N]C1Cc2nc(O)ccc2CN1)c1ccccc1 + [H]	103.8
N-H	O=S(=O)(NC1Cc2nc(O)ccc2C[N]1)c1ccccc1 + [H]	97.3
O-H	[O]c1ccc2c(n1)CC(NS(=O)(=O)c1ccccc1)NC2 + [H]	94.7
C-H	O=S(=O)(N[C]1Cc2nc(O)ccc2CN1)c1ccccc1 + [H]	90.4
C-H	O=S(=O)(NC1[CH]c2nc(O)ccc2CN1)c1ccccc1 + [H]	88.2
C-N	[NH]S(=O)(=O)c1ccccc1 + Oc1ccc2c(n1)C[CH]NC2	88.1
C-S	O=[S](=O)NC1Cc2nc(O)ccc2CN1 + [c]1ccccc1	85.4
C-H	O=S(=O)(NC1Cc2nc(O)ccc2[CH]N1)c1ccccc1 + [H]	80.1
N-S	O=[S](=O)c1ccccc1 + [NH]C1Cc2nc(O)ccc2CN1	76.8

C[SiH2]CF:

bond	radicals formed	bond dissociation enthalpy (kcal/mol)
C-F	[CH2][SiH2]C + [F]	104.3
C-H	[CH2][SiH2]CF + [H]	101.6
C-H	C[SiH2][CH]F + [H]	94.7
Si-H	C[SiH]CF + [H]	93.2
C-Si	[CH3] + FC[SiH2]	90.7
C-Si	C[SiH2] + [CH2]F	84.1

O=C(F)C[SiH3]:

bond	radicals formed	bond dissociation enthalpy (kcal/mol)
C-F	O=[C]C[SiH3] + [F]	120.9
C-H	O=C(F)[CH][SiH3] + [H]	96.8
C-C	O=[C]F + [CH2][SiH3]	95.1
Si-H	O=C(F)C[SiH2] + [H]	92.7
C-Si	[CH2]C(=O)F + [SiH3]	83.5